**Deprotonation enthalpies of CC(C)(CC=O)C(F)(F)F (calculated, isolated molecules, 298.15 K, ±0.02 eV)**

ion formed	atom	deprotonation enthalpy (eV)
CC(C)([CH-]C=O)C(F)(F)F	C	15.317